**Calculated tautomeric equilibria (gas phase, 298.15 K, from a machine-learned potential, ±1.7 kJ/mol)**

| tautomer A | tautomer B | ΔH (A to B) (kJ/mol) | ΔG (A to B) (kJ/mol) |
| --- | --- | --- | --- |
| O=C1CCC(O)CC1Cl | OC1=CCC(O)CC1Cl | 32 | 33 |
| O=C1CCC(O)CC1Cl | OC1=C(Cl)CC(O)CC1 | 19 | 20 |
| O=C1CCC(O)CC1F | OC1=C(F)CC(O)CC1 | 28 | 28 |
| O=C1CCC(O)CC1F | OC1=CCC(O)CC1F | 31 | 31 |